## Calculated conformers of CP(C)CSSCB(O)O (isolated molecules, atoms numbered as in the SMILES, hydrogens last, machine-learned potential, ±0.004 eV)

conformer,shape,energy above the lowest (eV)
1,C1-P2-C4-S5 50°; P2-C4-S5-S6 176°; C4-S5-S6-C7 -79°; S5-S6-C7-B8 -63°; S6-C7-B8-O9 49°,0.000
2,C1-P2-C4-S5 75°; P2-C4-S5-S6 180°; C4-S5-S6-C7 98°; S5-S6-C7-B8 -57°; S6-C7-B8-O9 67°,0.052
3,C1-P2-C4-S5 -54°; P2-C4-S5-S6 177°; C4-S5-S6-C7 -84°; S5-S6-C7-B8 161°; S6-C7-B8-O9 152°,0.060